Reaction enthalpies from bond strengths, computed (isolated molecules, 298.15 K, bond dissociation enthalpies in kJ/mol, machine-learned potential, ±2 kJ/mol)

C1CNC2CNC2C1 + chlorine (ClCl) → ClC1CCNC2CNC12 + hydrogen chloride (Cl); broken C-H in C1CNC2CNC2C1 408.5, Cl-Cl in chlorine (ClCl) 242.0; formed C-Cl in ClC1CCNC2CNC12 352.2, H-Cl in hydrogen chloride (Cl) 431.1; ΔH 650.5 - 783.3 = -132.8 kJ/mol